**Computed bonds broken and formed (isolated molecules, 298.15 K, bond dissociation enthalpies in kcal/mol, ±0.5 kcal/mol)**

CCc1cnc(F)s1 + hydrogen chloride, Cl -> Fc1ncc(Cl)s1 + ethane, CC; broken C-C in CCc1cnc(F)s1 109.0, Cl-H in hydrogen chloride, Cl 103.0; formed C-Cl in Fc1ncc(Cl)s1 97.5, C-H in ethane, CC 101.0; ΔH 212.0 - 198.5 = 13.5 kcal/mol

ClC1CCCC(Cl)C1 + hydrogen sulfide, S -> SC1CCCC(Cl)C1 + hydrogen chloride, Cl; broken C-Cl in ClC1CCCC(Cl)C1 85.2, S-H in hydrogen sulfide, S 90.9; formed C-S in SC1CCCC(Cl)C1 74.4, Cl-H in hydrogen chloride, Cl 103.0; ΔH 176.1 - 177.4 = -1.3 kcal/mol